Computed positions (nm), relaxed molecules. Atoms in the order of the SMILES, hydrogens last

atom  x (nm)   y (nm)   z (nm)
O1    0.1736   0.1476   0.2149
C2    0.1298   0.0836   0.1213
C3    0.2083   0.0619   -0.0015
C4    0.1572   -0.0033  -0.1068
C5    0.0165   -0.0547  -0.1117
C6    -0.0736  0.0162   -0.0112
C7    -0.2096  -0.0496  0.0007
Cl8   -0.3004  -0.0444  -0.1532
C9    -0.0067  0.0184   0.1262
H10   0.3095   0.0998   -0.0012
H11   0.2195   -0.0205  -0.1938
H12   0.0170   -0.1624  -0.0905
H13   -0.0235  -0.0439  -0.2125
H14   -0.0880  0.1193   -0.0445
H15   -0.2712  0.0007   0.0748
H16   -0.1998  -0.1547  0.0276
H17   -0.0667  0.0705   0.2006
H18   0.0081   -0.0844  0.1612

Bonds of each atom but hydrogen, with their lengths:
O1: C2 0.1216
C2: O1 0.1216, C3 0.1474, C9 0.1514
C3: C2 0.1474, C4 0.1340, H10 0.1081
C4: C3 0.1340, C5 0.1499, H11 0.1084
C5: C4 0.1499, C6 0.1525, H12 0.1098, H13 0.1090
C6: C5 0.1525, C7 0.1515, C9 0.1528, H14 0.1093
C7: C6 0.1515, Cl8 0.1788, H15 0.1087, H16 0.1089
Cl8: C7 0.1788
C9: C2 0.1514, C6 0.1528, H17 0.1089, H18 0.1096

Double bonds: O1=C2, C3=C4

SMILES: O=C1C=CC[C@@H](CCl)C1

atom  x (nm)   y (nm)   z (nm)
C1    0.1583   -0.1914  0.0324
C2    0.0581   -0.1951  -0.0564
C3    -0.0448  -0.0950  -0.0581
C4    -0.1517  -0.0402  -0.1074
C5    -0.0914  0.0302   0.0120
C6    -0.0173  0.1570   -0.0046
C7    -0.0102  0.2521   0.0887
H8    0.2354   -0.2670  0.0330
H9    0.1640   -0.1119  0.1054
H10   0.0521   -0.2743  -0.1299
H11   -0.2306  -0.0378  -0.1802
H12   -0.1408  0.0196   0.1084
H13   0.0338   0.1703   -0.0995
H14   0.0455   0.3431   0.0724
H15   -0.0604  0.2407   0.1839

Bonds of each atom but hydrogen, with their lengths:
C1: C2 0.1339, H8 0.1080, H9 0.1081
C2: C1 0.1339, C3 0.1436, H10 0.1082
C3: C2 0.1436, C4 0.1299, C5 0.1509
C4: C3 0.1299, C5 0.1512, H11 0.1074
C5: C3 0.1509, C4 0.1512, C6 0.1478, H12 0.1088
C6: C5 0.1478, C7 0.1334, H13 0.1086
C7: C6 0.1334, H14 0.1079, H15 0.1082

Double bonds: C1=C2, C3=C4, C6=C7

SMILES: C=CC1=C[C@@H]1C=C

atom  x (nm)   y (nm)   z (nm)
C1    -0.0097  0.2013   0.0467
C2    -0.0093  0.0825   -0.0154
C3    0.1106   -0.0028  -0.0108
C4    0.1883   -0.0148  0.0976
S5    0.3399   -0.1013  0.0967
C6    0.3371   -0.1687  0.2638
C7    -0.1285  0.0278   -0.0931
C8    -0.2511  0.1175   -0.0804
C9    -0.0919  0.0173   -0.2417
C10   -0.1637  -0.1114  -0.0398
H11   0.0798   0.2381   0.0949
H12   -0.0970  0.2646   0.0496
H13   0.1362   -0.0604  -0.0991
H14   0.1621   0.0355   0.1902
H15   0.4329   -0.2176  0.2800
H16   0.2571   -0.2414  0.2752
H17   0.3257   -0.0888  0.3367
H18   -0.2818  0.1284   0.0237
H19   -0.2325  0.2167   -0.1215
H20   -0.3341  0.0733   -0.1355
H21   -0.1769  -0.0220  -0.2978
H22   -0.0077  -0.0497  -0.2585
H23   -0.0663  0.1152   -0.2822
H24   -0.0801  -0.1806  -0.0501
H25   -0.2486  -0.1521  -0.0949
H26   -0.1905  -0.1065  0.0658

Bonds of each atom but hydrogen, with their lengths:
C1: C2 0.1341, H11 0.1081, H12 0.1079
C2: C1 0.1341, C3 0.1472, C7 0.1524
C3: C2 0.1472, C4 0.1339, H13 0.1085
C4: C3 0.1339, S5 0.1745, H14 0.1086
S5: C4 0.1745, C6 0.1802
C6: S5 0.1802, H15 0.1088, H16 0.1087, H17 0.1088
C7: C2 0.1524, C8 0.1524, C9 0.1534, C10 0.1532
C8: C7 0.1524, H18 0.1091, H19 0.1090, H20 0.1090
C9: C7 0.1534, H21 0.1092, H22 0.1089, H23 0.1090
C10: C7 0.1532, H24 0.1090, H25 0.1091, H26 0.1091

Double bonds: C1=C2, C3=C4

SMILES: C=C(/C=C/SC)C(C)(C)C

atom  x (nm)   y (nm)   z (nm)
N1    0.1550   0.1675   -0.1803
C2    0.0266   0.1844   -0.1127
C3    -0.0062  0.0810   -0.0135
C4    -0.0281  -0.0049  0.0685
C5    -0.0569  -0.1129  0.1625
C6    -0.1028  -0.2376  0.0896
O7    -0.0622  -0.3480  0.1149
H8    0.1565   0.0785   -0.2282
H9    0.2292   0.1640   -0.1116
H10   0.0260   0.2819   -0.0640
H11   -0.0517  0.1872   -0.1885
H12   0.0298   -0.1381  0.2233
H13   -0.1376  -0.0825  0.2297
H14   -0.1779  -0.2207  0.0104

Bonds of each atom but hydrogen, with their lengths:
N1: C2 0.1461, H8 0.1011, H9 0.1012
C2: N1 0.1461, C3 0.1470, H10 0.1090, H11 0.1090
C3: C2 0.1470, C4 0.1208
C4: C3 0.1208, C5 0.1460
C5: C4 0.1460, C6 0.1516, H12 0.1089, H13 0.1093
C6: C5 0.1516, O7 0.1203, H14 0.1104
O7: C6 0.1203

Double bond: C6=O7
Triple bond: C3#C4

SMILES: NCC#CCC=O

atom  x (nm)   y (nm)   z (nm)
C1    0.2390   0.2475   -0.2032
C2    0.1077   0.1743   -0.1974
O3    0.0552   0.1310   -0.2982
C4    0.0449   0.1603   -0.0607
C5    -0.0977  0.1076   -0.0613
C6    -0.1088  -0.0456  -0.0620
N7    -0.2495  -0.0776  -0.0761
O8    -0.0284  -0.1007  -0.1651
C9    -0.0593  -0.1038  0.0694
C10   -0.1362  -0.0885  0.1850
C11   -0.0917  -0.1372  0.3072
C12   0.0308   -0.2014  0.3120
F13   0.0746   -0.2489  0.4299
C14   0.1093   -0.2186  0.1998
C15   0.0634   -0.1691  0.0779
H16   0.2853   0.2336   -0.3004
H17   0.3055   0.2134   -0.1240
H18   0.2210   0.3539   -0.1868
H19   0.0499   0.2585   -0.0131
H20   0.1104   0.0959   -0.0012
H21   -0.1502  0.1459   -0.1492
H22   -0.1511  0.1438   0.0264
H23   -0.2604  -0.1782  -0.0792
H24   -0.2836  -0.0411  -0.1641
H25   -0.0237  -0.0364  -0.2370
H26   -0.2322  -0.0396  0.1783
H27   -0.1502  -0.1266  0.3973
H28   0.2039   -0.2702  0.2079
H29   0.1221   -0.1824  -0.0116

Bonds of each atom but hydrogen, with their lengths:
C1: C2 0.1504, H16 0.1086, H17 0.1089, H18 0.1092
C2: C1 0.1504, O3 0.1216, C4 0.1511
O3: C2 0.1216
C4: C2 0.1511, C5 0.1520, H19 0.1092, H20 0.1094
C5: C4 0.1520, C6 0.1536, H21 0.1093, H22 0.1089
C6: C5 0.1536, N7 0.1450, O8 0.1419, C9 0.1520
N7: C6 0.1450, H23 0.1012, H24 0.1012
O8: C6 0.1419, H25 0.0966
C9: C6 0.1520, C10 0.1397, C15 0.1393
C10: C9 0.1397, C11 0.1389, H26 0.1079
C11: C10 0.1389, C12 0.1384, H27 0.1079
C12: C11 0.1384, F13 0.1344, C14 0.1380
F13: C12 0.1344
C14: C12 0.1380, C15 0.1393, H28 0.1081
C15: C9 0.1393, C14 0.1393, H29 0.1079

Double bond: C2=O3
Aromatic bonds: C9:C10, C9:C15, C10:C11, C11:C12, C12:C14, C14:C15

SMILES: CC(=O)CC[C@@](N)(O)c1ccc(F)cc1

atom  x (nm)   y (nm)   z (nm)
C1    0.0593   -0.2559  0.0427
C2    0.0891   -0.1328  0.0007
C3    0.1514   -0.1053  -0.1329
C4    0.0596   -0.0122  0.0851
C5    -0.0617  0.0633   0.0370
N6    -0.1572  0.0225   -0.0348
O7    -0.0595  0.1908   0.0854
C8    -0.1643  0.2739   0.0451
Cl9   -0.1327  0.3451   -0.1153
H10   0.0150   -0.2728  0.1399
H11   0.0795   -0.3424  -0.0189
H12   0.1624   -0.1966  -0.1911
H13   0.0913   -0.0346  -0.1901
H14   0.2500   -0.0604  -0.1201
H15   0.0419   -0.0406  0.1890
H16   0.1438   0.0571   0.0847
H17   -0.1424  -0.0749  -0.0594
H18   -0.2577  0.2194   0.0375
H19   -0.1680  0.3558   0.1158

Bonds of each atom but hydrogen, with their lengths:
C1: C2 0.1334, H10 0.1081, H11 0.1081
C2: C1 0.1334, C3 0.1500, C4 0.1501
C3: C2 0.1500, H12 0.1088, H13 0.1090, H14 0.1091
C4: C2 0.1501, C5 0.1508, H15 0.1092, H16 0.1091
C5: C4 0.1508, N6 0.1263, O7 0.1364
N6: C5 0.1263, H17 0.1015
O7: C5 0.1364, C8 0.1397
C8: O7 0.1397, Cl9 0.1783, H18 0.1084, H19 0.1083
Cl9: C8 0.1783

Double bonds: C1=C2, C5=N6

SMILES: C=C(C)CC(=N)OCCl